Calculated positions (Å) and forces (kcal/mol/Å, ±0.2), one bond to hydrogen stretched or pressed. Atoms in the order of the SMILES, hydrogens last

| molecule | bond | relaxed length (Å) | length (Å) | force on H, away from its neighbour (kcal/mol/Å) | energy above the relaxed shape (kcal/mol) |
| --- | --- | --- | --- | --- | --- |
| Fc1ccc(CC(=S)OCc2cccs2)cc1 | C13–H25 | 1.080 | 1.403 | -112.3 | 24.5 |

Fc1ccc(CC(=S)OCc2cccs2)cc1:

{"atoms": ["F", "C", "C", "C", "C", "C", "C", "S", "O", "C", "C", "C", "C", "C", "S", "C", "C", "H", "H", "H", "H", "H", "H", "H", "H", "H", "H", "H"],
 "positions": [[-0.248, 1.213, -3.967], [-0.716, 1.114, -2.71], [-1.01, -0.14, -2.207], [-1.49, -0.233, -0.906], [-1.668, 0.908, -0.124], [-2.095, 0.79, 1.322], [-0.874, 0.41, 2.119], [0.118, 1.49, 2.832], [-0.71, -0.912, 2.066], [0.585, -1.475, 2.39], [1.426, -1.498, 1.163], [2.312, -0.548, 0.732], [2.857, -0.845, -0.545], [2.371, -2.013, -1.061], [1.255, -2.755, 0.0], [-1.359, 2.154, -0.666], [-0.885, 2.268, -1.969], [-0.859, -1.016, -2.819], [-1.711, -1.207, -0.489], [-2.851, 0.015, 1.436], [-2.48, 1.738, 1.686], [1.049, -0.881, 3.173], [0.361, -2.473, 2.755], [2.548, 0.332, 1.311], [3.792, -0.037, -1.21], [2.618, -2.478, -2.0], [-1.477, 3.042, -0.061], [-0.644, 3.225, -2.404]],
 "forces": [[-0.3, 0.1, 0.5], [0.3, -0.7, -0.9], [0.0, 0.7, 0.4], [-0.3, -0.9, 0.5], [0.2, -0.1, -0.4], [-0.1, 0.4, -0.2], [0.1, -0.2, 0.0], [0.1, 0.1, 0.1], [0.3, 0.0, -0.1], [-0.4, 0.7, -0.4], [0.3, -0.9, -0.9], [3.7, 6.5, 1.0], [65.7, 56.1, -47.8], [4.8, 2.5, -5.3], [0.4, 1.0, 0.3], [0.1, -0.4, 0.1], [-0.2, -0.3, 0.6], [0.0, 0.0, -0.2], [0.2, 0.7, -0.3], [-0.1, -0.2, 0.1], [0.0, -0.1, 0.0], [0.0, 0.0, 0.1], [0.2, -0.2, 0.0], [-0.2, -0.6, -0.3], [-74.8, -64.7, 53.1], [-0.1, -0.1, 0.2], [0.0, 0.3, 0.0], [0.1, 0.5, -0.2]]}